## Enthalpies of isomers of C14H20N2 (calculated, gas phase, 298.15 K, ±1.1 kJ/mol)

isomer: enthalpy above the lowest of these (kJ/mol)
c1ccc(CN[C@H]2C[C@@H]3CNCC[C@H]32)cc1: 36.6
c1ccc(CN[C@H]2C[C@H]3CNCC[C@@H]32)cc1: 25.8
c1ccc(CN[C@H]2C[C@@H]3CNCC[C@@H]32)cc1: 2.8
c1ccc(CN[C@H]2C[C@H]3CNCC[C@H]32)cc1: 0.0